**Interaction energies, computed (gas phase, molecules kept rigid in the shapes that they have in contact, zero with the same shapes far apart, ±0.4 kJ/mol)**

ethanol, CCO and acetaldehyde, CC=O, H···O

| distance (Å) | energy (kJ/mol) |
| --- | --- |
| 1.54 | -10 |
| 1.74 | -24 |
| 1.94 | -27 |
| 2.14 | -26 |
| 2.34 | -22 |
| 2.64 | -17 |
| 2.94 | -13 |
| 3.44 | -8 |
| 3.94 | -5 |
| 4.94 | -2 |
| 5.94 | -1 |
| 7.94 | 0 |

SCCCCl and methanethiol, CS, Cl···S

| distance (Å) | energy (kJ/mol) |
| --- | --- |
| 3.27 | -9 |
| 3.47 | -13 |
| 3.67 | -14 |
| 3.87 | -13 |
| 4.07 | -12 |
| 4.37 | -10 |
| 4.67 | -7 |
| 5.17 | -5 |
| 5.67 | -3 |
| 6.67 | -1 |
| 7.67 | -1 |
| 9.67 | 0 |

hydrogen cyanide, C#N and dimethyl sulfone, CS(C)(=O)=O, C···S

| distance (Å) | energy (kJ/mol) |
| --- | --- |
| 3.24 | -14 |
| 3.44 | -24 |
| 3.64 | -27 |
| 3.84 | -26 |
| 4.04 | -23 |
| 4.34 | -18 |
| 4.64 | -14 |
| 5.14 | -10 |
| 5.64 | -7 |
| 6.64 | -4 |
| 7.64 | -2 |
| 9.64 | -1 |

dimethylamine, CNC and chloroform, ClC(Cl)Cl, N···H

| distance (Å) | energy (kJ/mol) |
| --- | --- |
| 1.70 | -12 |
| 1.90 | -26 |
| 2.10 | -29 |
| 2.30 | -27 |
| 2.50 | -24 |
| 2.80 | -18 |
| 3.10 | -13 |
| 3.60 | -8 |
| 4.10 | -5 |
| 5.10 | -2 |
| 6.10 | -1 |
| 8.10 | 0 |

NCC(N)=S and methylamine, CN, H···N

| distance (Å) | energy (kJ/mol) |
| --- | --- |
| 1.52 | -19 |
| 1.72 | -40 |
| 1.92 | -44 |
| 2.12 | -42 |
| 2.32 | -37 |
| 2.62 | -28 |
| 2.92 | -21 |
| 3.42 | -12 |
| 3.92 | -7 |
| 4.92 | -3 |
| 5.92 | -1 |
| 7.92 | 0 |

N#CCC1C=C1 and formamide, NC=O, N···H

| distance (Å) | energy (kJ/mol) |
| --- | --- |
| 1.70 | -20 |
| 1.90 | -35 |
| 2.10 | -39 |
| 2.30 | -37 |
| 2.50 | -33 |
| 2.80 | -27 |
| 3.10 | -21 |
| 3.60 | -14 |
| 4.10 | -10 |
| 5.10 | -5 |
| 6.10 | -3 |
| 8.10 | -1 |